Bond lengths and angles (computed, isolated molecules, atoms numbered as in the SMILES, hydrogens last)

**COc1ccnc(CO)c1**

| bond | length (Å) |
| --- | --- |
| C1-O2 | 1.418 |
| O2-C3 | 1.348 |
| C3:C4 | 1.400 |
| C4:C5 | 1.376 |
| C5:N6 | 1.344 |
| N6:C7 | 1.326 |
| C7-C8 | 1.512 |
| C8-O9 | 1.401 |
| C7:C10 | 1.397 |
| C10:C3 | 1.387 |

| angle | value (degrees) |
| --- | --- |
| C1-O2-C3 | 117.0 |
| O2-C3-C4 | 116.3 |
| O2-C3-C10 | 125.0 |
| C4-C3-C10 | 118.7 |
| C3-C4-C5 | 118.4 |
| C4-C5-N6 | 123.7 |
| C5-N6-C7 | 117.3 |
| N6-C7-C8 | 115.7 |
| N6-C7-C10 | 123.8 |
| C8-C7-C10 | 120.5 |
| C7-C8-O9 | 112.0 |
| C7-C10-C3 | 118.1 |

**COc1ccnc(NC(C)=O)c1**

| bond | length (Å) |
| --- | --- |
| C1-O2 | 1.421 |
| O2-C3 | 1.347 |
| C3:C4 | 1.397 |
| C4:C5 | 1.379 |
| C5:N6 | 1.339 |
| N6:C7 | 1.330 |
| C7-N8 | 1.399 |
| N8-C9 | 1.369 |
| C9-C10 | 1.509 |
| C9=O11 | 1.216 |
| C7:C12 | 1.396 |
| C12:C3 | 1.389 |

| angle | value (degrees) |
| --- | --- |
| C1-O2-C3 | 116.9 |
| O2-C3-C4 | 116.6 |
| O2-C3-C12 | 123.9 |
| C4-C3-C12 | 119.6 |
| C3-C4-C5 | 117.9 |
| C4-C5-N6 | 124.3 |
| C5-N6-C7 | 116.5 |
| N6-C7-N8 | 112.6 |
| N6-C7-C12 | 124.9 |
| N8-C7-C12 | 122.5 |
| C7-N8-C9 | 129.1 |
| N8-C9-C10 | 114.1 |
| N8-C9-O11 | 123.9 |
| C10-C9-O11 | 121.9 |